## Enthalpies of isomers, computed (gas phase, 298.15 K)

### C4H6ClNOS (±0.8 kJ/mol)

isomer: ΔH relative to the lowest isomer listed (kJ/mol)
- CS[C@@H]1NC(=O)[C@H]1Cl: 0
- CS[C@@H]1NC(=O)[C@@H]1Cl: 4

### C5H7NO4 (±1.9 kJ/mol)

- CC(=O)OC(=N)CC(=O)O: 0
- O=CCNC(=O)CC(=O)O: 6
- NC(=O)[C@@H](O)/C=C\C(=O)O: 7
- CC(=O)OC/N=C/C(=O)O: 55
- COCOC(=O)[C@@H](O)C#N: 163
- N#CC[C@@H](O)CC(=O)OO: 296
- COc1cnoc1OCO: 335
- CCC(=O)/C=C(\O)[N+](=O)[O-]: 359
- CC#CCC(O)(O)[N+](=O)[O-]: 450
- C=C[C@@H](O)O/C=C/[N+](=O)[O-]: 477
- O=C[C@@H](C[C@@H]1CO1)[N+](=O)[O-]: 485
- C=C(CO/C=C\O)[N+](=O)[O-]: 501

### C13H13ClOS (±1.1 kJ/mol)

- C[S@@](=O)/C=C/C=C/C=C/c1ccc(Cl)cc1: 0
- C[S@@](=O)/C=C/C=C\C=C\c1ccc(Cl)cc1: 5
- C[S@@](=O)/C=C/C=C/C=C\c1ccc(Cl)cc1: 10
- C[S@@](=O)/C=C/C=C\C=C/c1ccc(Cl)cc1: 16

### C11H13NO (±1 kJ/mol)

- CC(=O)C/N=C/Cc1ccccc1: 0
- CC(=O)C/N=C\Cc1ccccc1: 12

### C5H4ClN3 (±1.7 kJ/mol)

- N#CCc1cc(Cl)[nH]n1: 0
- N#CCc1cc(Cl)n[nH]1: 1

### C10H16N2O2S (±1 kJ/mol)

- C#C[C@@H]1CCC[C@@H]2N[C@@H](S(N)(=O)=O)C[C@H]12: 0
- C#C[C@@H]1CCC[C@H]2N[C@@H](S(N)(=O)=O)C[C@@H]12: 0
- C#C[C@@H]1CCC[C@@H]2N[C@@H](S(N)(=O)=O)C[C@@H]12: 1
- C#C[C@@H]1CCC[C@@H]2N[C@H](S(N)(=O)=O)C[C@H]12: 5

### C13H16ClN3O4 (±1.3 kJ/mol)

- CO[C@H]1[C@@H](C(=O)O)CCC[C@H]1NC(=O)c1cnc(Cl)cn1: 0
- CO[C@@H]1[C@H](NC(=O)c2cnc(Cl)cn2)CCC[C@H]1C(=O)O: 1
- CO[C@@H]1[C@@H](C(=O)O)CCC[C@H]1NC(=O)c1cnc(Cl)cn1: 2
- CO[C@@H]1[C@@H](NC(=O)c2cnc(Cl)cn2)CCC[C@@H]1C(=O)O: 4

### C8H15NO (±0.8 kJ/mol)

- ON[C@@H]1CC[C@H]2CCC[C@H]21: 0
- ON[C@@H]1CC[C@@H]2CCC[C@@H]21: 4
- ON[C@@H]1CC[C@@H]2CCC[C@H]21: 36
- ON[C@@H]1CC[C@H]2CCC[C@@H]21: 37